Bond strengths, computed (isolated molecules, 298.15 K, ±0.5 kcal/mol)

**NC(=O)COP(=O)(O)O**

bond: radicals formed | bond dissociation enthalpy (kcal/mol)
C-C: N[C]=O + [CH2]OP(=O)(O)O | 90.2
C-O: [CH2]C(N)=O + [O]P(=O)(O)O | 92.1
C-H: NC(=O)[CH]OP(=O)(O)O + [H] (hydrogen atom) | 92.5
C-N: [NH2] (amino radical) + O=[C]COP(=O)(O)O | 102.8
O-P: NC(=O)C[O] + O=[P](O)O | 114.2
N-H: [NH]C(=O)COP(=O)(O)O + [H] (hydrogen atom) | 114.6
O-H: NC(=O)COP([O])(=O)O + [H] (hydrogen atom) | 116.7
O-P: NC(=O)CO[P](=O)O + [OH] (hydroxyl radical) | 125.6

**Nc1ccc(COP(=O)(O)O)cc1**

C-O: [CH2]c1ccc(N)cc1 + [O]P(=O)(O)O | 81.2
C-H: Nc1ccc([CH]OP(=O)(O)O)cc1 + [H] (hydrogen atom) | 88.8
N-H: [NH]c1ccc(COP(=O)(O)O)cc1 + [H] (hydrogen atom) | 92.3
C-C: Nc1cc[c]cc1 + [CH2]OP(=O)(O)O | 105.3
C-N: [NH2] (amino radical) + O=P(O)(O)OCc1cc[c]cc1 | 105.4
C-H: Nc1[c]cc(COP(=O)(O)O)cc1 + [H] (hydrogen atom) | 113.6
C-H: Nc1c[c]c(COP(=O)(O)O)cc1 + [H] (hydrogen atom) | 114.0
O-P: Nc1ccc(C[O])cc1 + O=[P](O)O | 114.3
O-H: Nc1ccc(COP([O])(=O)O)cc1 + [H] (hydrogen atom) | 115.3
O-P: Nc1ccc(CO[P](=O)O)cc1 + [OH] (hydroxyl radical) | 124.2

**O=CCOP(=O)(O)O**

C-C: [CH]=O (formyl radical) + [CH2]OP(=O)(O)O | 84.9
C-O: [CH2]C=O + [O]P(=O)(O)O | 86.8
C-H: O=C[CH]OP(=O)(O)O + [H] (hydrogen atom) | 87.5
C-H: O=[C]COP(=O)(O)O + [H] (hydrogen atom) | 91.8
O-P: [O]CC=O + O=[P](O)O | 115.7
O-H: [O]P(=O)(O)OCC=O + [H] (hydrogen atom) | 117.5
O-P: O=CCO[P](=O)O + [OH] (hydroxyl radical) | 125.7

**O=P(O)(O)OCBr**

C-Br: [CH2]OP(=O)(O)O + [Br] (bromine atom) | 69.5
C-O: [O]P(=O)(O)O + [CH2]Br | 91.0
C-H: O=P(O)(O)O[CH]Br + [H] (hydrogen atom) | 100.5
O-P: O=[P](O)O + [O]CBr | 109.7
O-H: [O]P(=O)(O)OCBr + [H] (hydrogen atom) | 117.2
O-P: O=[P](O)OCBr + [OH] (hydroxyl radical) | 124.2

**O=P(O)(O)OCC(F)F**

C-O: [O]P(=O)(O)O + [CH2]C(F)F | 92.4
C-C: [CH2]OP(=O)(O)O + F[CH]F | 93.5
C-H: O=P(O)(O)O[CH]C(F)F + [H] (hydrogen atom) | 100.1
C-H: O=P(O)(O)OC[C](F)F + [H] (hydrogen atom) | 102.6
O-P: O=[P](O)O + [O]CC(F)F | 112.7
O-H: [O]P(=O)(O)OCC(F)F + [H] (hydrogen atom) | 115.5
C-F: O=P(O)(O)OC[CH]F + [F] (fluorine atom) | 120.2
O-P: O=[P](O)OCC(F)F + [OH] (hydroxyl radical) | 123.9

**O=P(O)(O)OCC1CC1**

C-O: [O]P(=O)(O)O + [CH2]C1CC1 | 91.1
C-H: O=P(O)(O)O[CH]C1CC1 + [H] (hydrogen atom) | 97.5
C-C: [CH2]OP(=O)(O)O + [CH]1CC1 | 100.0
C-H: O=P(O)(O)OC[C]1CC1 + [H] (hydrogen atom) | 108.0
C-H: O=P(O)(O)OCC1[CH]C1 + [H] (hydrogen atom) | 109.2
O-P: O=[P](O)O + [O]CC1CC1 | 112.8
O-H: [O]P(=O)(O)OCC1CC1 + [H] (hydrogen atom) | 113.8
O-P: O=[P](O)OCC1CC1 + [OH] (hydroxyl radical) | 122.5

**O=P(O)(O)OCC1CO1**

C-O: [O]P(=O)(O)O + [CH2]C1CO1 | 93.7
C-H: O=P(O)(O)O[CH]C1CO1 + [H] (hydrogen atom) | 96.9
C-C: [CH2]OP(=O)(O)O + [CH]1CO1 | 99.7
C-H: O=P(O)(O)OC[C]1CO1 + [H] (hydrogen atom) | 104.5
C-H: O=P(O)(O)OCC1[CH]O1 + [H] (hydrogen atom) | 106.8
O-H: [O]P(=O)(O)OCC1CO1 + [H] (hydrogen atom) | 116.2
O-P: O=[P](O)O + [O]CC1CO1 | 116.9
O-P: O=[P](O)OCC1CO1 + [OH] (hydroxyl radical) | 125.3

**O=P(O)(O)OCCCO**

C-C: [CH2]COP(=O)(O)O + [CH2]O | 92.3
C-C: [CH2]OP(=O)(O)O + [CH2]CO | 95.6
C-H: O=P(O)(O)OCC[CH]O + [H] (hydrogen atom) | 97.2
C-O: [O]P(=O)(O)O + [CH2]CCO | 98.5
C-H: O=P(O)(O)O[CH]CCO + [H] (hydrogen atom) | 98.9
C-O: [CH2]CCOP(=O)(O)O + [OH] (hydroxyl radical) | 98.9
C-H: O=P(O)(O)OC[CH]CO + [H] (hydrogen atom) | 99.0
O-H: [O]CCCOP(=O)(O)O + [H] (hydrogen atom) | 107.4
O-H: [O]P(=O)(O)OCCCO + [H] (hydrogen atom) | 116.9
O-P: O=[P](O)O + [O]CCCO | 116.9
O-P: O=[P](O)OCCCO + [OH] (hydroxyl radical) | 123.7